# Calculated geometry (isolated molecules, Å, at the energy minimum)

## CS(=O)(=O)/C=C\C=C/CO, C6H10O3S

20
CS(=O)(=O)/C=C\C=C/CO C6H10O3S
H 2.84 -0.10 -0.83
S -1.98 -0.19 1.72
H -2.29 -1.22 -0.39
H -0.77 1.06 -0.57
H 0.10 -1.10 2.48
H 3.25 2.18 -1.23
H -2.43 -2.38 0.97
C -2.68 -1.39 0.62
C -0.25 -0.52 1.63
C 1.07 0.89 -1.55
C 0.23 0.65 -0.53
O -2.26 1.11 1.18
O 3.34 1.56 -1.96
H 2.59 -0.20 -2.56
C 0.58 -0.13 0.65
O -2.39 -0.53 3.05
C 2.49 0.46 -1.70
H 0.70 1.50 -2.37
H 1.61 -0.43 0.76
H -3.75 -1.22 0.64

Rotational constants (GHz): 3.320, 0.443, 0.436

## CS(=O)(=O)/C=C/C=C/Oc1ccccc1, C11H12O3S

27
CS(=O)(=O)/C=C/C=C/Oc1ccccc1 C11H12O3S
S 2.01 -3.84 1.53
C -1.31 2.37 -0.67
C -2.08 4.31 -1.85
C 0.01 4.37 -0.66
H -1.52 -1.11 1.11
O -1.57 1.07 -0.29
H 0.40 0.54 -0.65
C 1.63 -5.32 0.64
H 1.45 -1.49 0.17
C -2.27 2.99 -1.46
C -0.17 3.05 -0.25
H -3.14 2.43 -1.76
H 2.51 -5.95 0.72
C 0.55 -2.90 1.41
H -0.79 6.03 -1.76
H 1.43 -5.07 -0.39
O 2.20 -4.20 2.91
H 0.55 2.57 0.39
H -2.82 4.80 -2.46
H 0.78 -5.80 1.11
H 0.89 4.91 -0.34
O 3.05 -3.16 0.81
C 0.54 -1.76 0.70
C -0.94 5.01 -1.45
H -0.29 -3.26 1.99
C -0.59 -0.87 0.60
C -0.50 0.25 -0.13

Rotational constants (GHz): 2.006, 0.148, 0.143